Computed enthalpies of isomers (gas phase, 298.15 K)

**C5H8BNO (±1.5 kJ/mol)**

isomer,ΔH relative to the lowest isomer listed (kJ/mol)
CC(=O)BCCC#N,0.0
CC#CCBC(N)=O,67.3
N#CCCB[C@@H]1CO1,102.1

**C6H14N2O2S (±0.9 kJ/mol)**

isomer,ΔH relative to the lowest isomer listed (kJ/mol)
CN[C@@H]1CC[C@@H](S(N)(=O)=O)C1,0.0
CN[C@@H]1CC[C@H](S(N)(=O)=O)C1,4.2

**C16H15NO (±1.2 kJ/mol)**

isomer,ΔH relative to the lowest isomer listed (kJ/mol)
Cc1ccc(/C=C/[C@@H](C=O)c2ccncc2)cc1,0.0
Cc1ccc(/C=C\[C@@H](C=O)c2ccncc2)cc1,5.1

**C10H14O (±2 kJ/mol)**

isomer,ΔH relative to the lowest isomer listed (kJ/mol)
CC(C)[C@@H]1C[C@H]1c1ccco1,19.3
CC(C)/C=C/Cc1ccco1,0.0
C#CC/C=C/C(=O)CC(C)C,107.1
C=C/C=C/COC(C=C)C=C,168.6

**C5H6FNO (±0.8 kJ/mol)**

isomer,ΔH relative to the lowest isomer listed (kJ/mol)
N#C[C@@H]1CO[C@@H](F)C1,0.0
N#C[C@@H]1CO[C@H](F)C1,3.5

**C8H7NO2 (±0.9 kJ/mol)**

isomer,ΔH relative to the lowest isomer listed (kJ/mol)
N#CC/C(O)=C/c1ccco1,0.0
N#CC/C(O)=C\c1ccco1,23.9